Electron affinities of radicals (computed, isolated molecules, 298.15 K, from a machine-learned potential, ±0.6 kcal/mol)

radical	anion	electron affinity (kcal/mol)
[NH]C(=O)c1cccc(S(=O)(=O)NCC=O)c1	[NH-]C(=O)c1cccc(S(=O)(=O)NCC=O)c1	82.5
NC(=O)c1cccc(S(=O)(=O)[N]CC=O)c1	NC(=O)c1cccc(S(=O)(=O)[N-]CC=O)c1	89.0
NC(=O)c1cccc(S(=O)(=O)N[CH]C=O)c1	NC(=O)c1cccc(S(=O)(=O)N[CH-]C=O)c1	61.5
[NH]C(=O)c1cccc(S(=O)(=O)NCF)c1	[NH-]C(=O)c1cccc(S(=O)(=O)NCF)c1	79.7
NC(=O)c1cccc(S(=O)(=O)[N]CF)c1	NC(=O)c1cccc(S(=O)(=O)[N-]CF)c1	91.8
[NH]C(=O)c1cccc(S(=O)(=O)NCS)c1	[NH-]C(=O)c1cccc(S(=O)(=O)NCS)c1	82.0
NC(=O)c1cccc(S(=O)(=O)[N]CS)c1	NC(=O)c1cccc(S(=O)(=O)[N-]CS)c1	85.7
NC(=O)c1cccc(S(=O)(=O)NC[S])c1	NC(=O)c1cccc(S(=O)(=O)NC[S-])c1	81.1
NCC[N]S(=O)(=O)c1cccc(C(F)(F)F)c1	NCC[N-]S(=O)(=O)c1cccc(C(F)(F)F)c1	81.2
NCC[N]S(=O)(=O)c1cccc(C(N)=O)c1	NCC[N-]S(=O)(=O)c1cccc(C(N)=O)c1	78.9
[NH]C(=O)c1cccc(S(=O)(=O)NCCN)c1	[NH-]C(=O)c1cccc(S(=O)(=O)NCCN)c1	85.9
NCC[N]S(=O)(=O)c1cccc(C=O)c1	NCC[N-]S(=O)(=O)c1cccc(C=O)c1	82.4
NCC[N]S(=O)(=O)c1cccc(Cl)c1	NCC[N-]S(=O)(=O)c1cccc(Cl)c1	79.1
NCC[N]S(=O)(=O)c1cccc(F)c1	NCC[N-]S(=O)(=O)c1cccc(F)c1	78.5